**Acidities, calculated (isolated molecules, 298.15 K, ±0.5 kcal/mol)**

C#Cc1ccc(N(C)C)s1

| ion formed | atom | deprotonation enthalpy (kcal/mol) |
| --- | --- | --- |
| [C-]#Cc1ccc(N(C)C)s1 | C | 371.0 |

C#Cc1ccc(N)s1

| ion formed | atom | deprotonation enthalpy (kcal/mol) |
| --- | --- | --- |
| C#Cc1ccc([NH-])s1 | N | 350.7 |
| [C-]#Cc1ccc(N)s1 | C | 370.8 |

C#Cc1ccc(NC(C)=O)s1

| ion formed | atom | deprotonation enthalpy (kcal/mol) |
| --- | --- | --- |
| C#Cc1ccc([N-]C(C)=O)s1 | N | 334.9 |
| C#Cc1ccc(NC([CH2-])=O)s1 | C | 359.3 |
| [C-]#Cc1ccc(NC(C)=O)s1 | C | 367.7 |

C#Cc1ccc(OC)s1

| ion formed | atom | deprotonation enthalpy (kcal/mol) |
| --- | --- | --- |
| [C-]#Cc1ccc(OC)s1 | C | 369.8 |

C=C(C)c1ccc(C(=O)O)s1

| ion formed | atom | deprotonation enthalpy (kcal/mol) |
| --- | --- | --- |
| C=C(C)c1ccc(C(=O)[O-])s1 | O | 335.5 |

C=C(C)c1ccc(C(N)=O)s1

| ion formed | atom | deprotonation enthalpy (kcal/mol) |
| --- | --- | --- |
| C=C(C)c1ccc(C([NH-])=O)s1 | N | 351.0 |

C=Cc1ccc(C(C)=O)s1

| ion formed | atom | deprotonation enthalpy (kcal/mol) |
| --- | --- | --- |
| C=Cc1ccc(C([CH2-])=O)s1 | C | 358.9 |

C=Cc1ccc(CC(=O)O)s1

| ion formed | atom | deprotonation enthalpy (kcal/mol) |
| --- | --- | --- |
| C=Cc1ccc(CC(=O)[O-])s1 | O | 336.2 |
| C=Cc1ccc([CH-]C(=O)O)s1 | C | 342.3 |

C=Cc1ccc(CO)s1

| ion formed | atom | deprotonation enthalpy (kcal/mol) |
| --- | --- | --- |
| C=Cc1ccc(C[O-])s1 | O | 366.0 |